**Bond strengths, computed (gas phase, 298.15 K, some bonds left out, ±0.03 eV)**

**C#CN(c1ccns1)[Si](C)(C)C**

bond: radicals formed | bond dissociation enthalpy (eV)
C-N: [C]#C + C[Si](C)(C)[N]c1ccns1 | 4.609
C-N: C#C[N][Si](C)(C)C + [c]1ccns1 | 3.774
N-Si: C#C[N]c1ccns1 + C[Si](C)C | 3.723
C-Si: C#CN(c1ccns1)[Si](C)C + [CH3] | 4.053
C-H: [C]#CN(c1ccns1)[Si](C)(C)C + [H] | 5.138
C-H: C#CN(c1[c]cns1)[Si](C)(C)C + [H] | 5.015
C-H: C#CN(c1c[c]ns1)[Si](C)(C)C + [H] | 4.765
C-H: C#CN(c1ccns1)[Si]([CH2])(C)C + [H] | 4.380

**C#CN1C(C)C(C)NC1(C)N(C)C**

C-N: [C]#C + CC1[N]C(C)(N(C)C)NC1C | 4.980
C-C: C#CN1[CH]C(C)NC1(C)N(C)C + [CH3] | 3.696
C-C: C#CN1C(C)[CH]NC1(C)N(C)C + [CH3] | 3.681
C-C: C#CN1[C](N(C)C)NC(C)C1C + [CH3] | 3.614
C-N: C#CN1[C](C)NC(C)C1C + C[N]C | 3.288
C-N: C#CN1C(C)C(C)NC1(C)[N]C + [CH3] | 3.403
C-H: [C]#CN1C(C)C(C)NC1(C)N(C)C + [H] | 4.818
C-H: C#CN1[C](C)C(C)NC1(C)N(C)C + [H] | 3.976
C-H: C#CN1C([CH2])C(C)NC1(C)N(C)C + [H] | 4.431
C-H: C#CN1C(C)[C](C)NC1(C)N(C)C + [H] | 4.014
C-H: C#CN1C(C)C([CH2])NC1(C)N(C)C + [H] | 4.435
N-H: C#CN1C(C)C(C)[N]C1(C)N(C)C + [H] | 4.102
C-H: C#CN1C(C)C(C)NC1([CH2])N(C)C + [H] | 4.467
C-H: C#CN1C(C)C(C)NC1(C)N([CH2])C + [H] | 4.093

**C#CN1CCC(C(C)(C)NC(=O)c2ccccc2)O1**

C-N: [C]#C + CC(C)(NC(=O)c1ccccc1)C1CC[N]O1 | 4.149
C-C: C#CN1CC[CH]O1 + C[C](C)NC(=O)c1ccccc1 | 3.621
C-C: C#CN1CCC([C](C)NC(=O)c2ccccc2)O1 + [CH3] | 3.582
C-N: C#CN1CCC([C](C)C)O1 + [NH]C(=O)c1ccccc1 | 4.143
C-N: C#CN1CCC(C(C)(C)[NH])O1 + O=[C]c1ccccc1 | 4.198
C-C: C#CN1CCC(C(C)(C)N[C]=O)O1 + [c]1ccccc1 | 4.373
C-H: [C]#CN1CCC(C(C)(C)NC(=O)c2ccccc2)O1 + [H] | 4.832
C-H: C#CN1[CH]CC(C(C)(C)NC(=O)c2ccccc2)O1 + [H] | 4.225
C-H: C#CN1C[CH]C(C(C)(C)NC(=O)c2ccccc2)O1 + [H] | 4.374
C-H: C#CN1CC[C](C(C)(C)NC(=O)c2ccccc2)O1 + [H] | 4.132
C-H: C#CN1CCC(C([CH2])(C)NC(=O)c2ccccc2)O1 + [H] | 4.448
N-H: C#CN1CCC(C(C)(C)[N]C(=O)c2ccccc2)O1 + [H] | 4.659
C-H: C#CN1CCC(C(C)(C)NC(=O)c2[c]cccc2)O1 + [H] | 4.830
C-H: C#CN1CCC(C(C)(C)NC(=O)c2c[c]ccc2)O1 + [H] | 4.886
C-H: C#CN1CCC(C(C)(C)NC(=O)c2cc[c]cc2)O1 + [H] | 4.888

**C#CN1CCC2(Cl)C(C1)NCN2C(F)(F)F**

C-N: [C]#C + FC(F)(F)N1CNC2C[N]CCC21Cl | 4.989
C-Cl: C#CN1CC[C]2C(C1)NCN2C(F)(F)F + [Cl] | 3.540
C-N: C#CN1CCC2(Cl)[N]CNC2C1 + F[C](F)F | 3.999
C-F: C#CN1CCC2(Cl)C(C1)NCN2[C](F)F + [F] | 5.354
C-H: [C]#CN1CCC2(Cl)C(C1)NCN2C(F)(F)F + [H] | 4.968
C-H: C#CN1[CH]CC2(Cl)C(C1)NCN2C(F)(F)F + [H] | 4.170
C-H: C#CN1C[CH]C2(Cl)C(C1)NCN2C(F)(F)F + [H] | 4.382
C-H: C#CN1CCC2(Cl)[C](C1)NCN2C(F)(F)F + [H] | 4.021
C-H: C#CN1[CH]C2NCN(C(F)(F)F)C2(Cl)CC1 + [H] | 4.101
N-H: C#CN1CCC2(Cl)C(C1)[N]CN2C(F)(F)F + [H] | 4.131
C-H: C#CN1CCC2(Cl)C(C1)N[CH]N2C(F)(F)F + [H] | 4.065

**C#CN1CCC2([N+](=O)[O-])CCNC2NC1**

C-N: [C]#C + O=[N+]([O-])C12CC[N]CNC1NCC2 | 5.022
C-H: [C]#CN1CCC2([N+](=O)[O-])CCNC2NC1 + [H] | 4.896
C-H: C#CN1[CH]CC2([N+](=O)[O-])CCNC2NC1 + [H] | 4.067
C-H: C#CN1C[CH]C2([N+](=O)[O-])CCNC2NC1 + [H] | 4.286
C-H: C#CN1CCC2([N+](=O)[O-])[CH]CNC2NC1 + [H] | 4.250
C-H: C#CN1CCC2([N+](=O)[O-])C[CH]NC2NC1 + [H] | 3.966
N-H: C#CN1CCC2([N+](=O)[O-])CC[N]C2NC1 + [H] | 4.093
C-H: C#CN1CCC2([N+](=O)[O-])CCN[C]2NC1 + [H] | 3.722
N-H: C#CN1CCC2([N+](=O)[O-])CCNC2[N]C1 + [H] | 4.246
C-H: C#CN1[CH]NC2NCCC2([N+](=O)[O-])CC1 + [H] | 3.970